# Calculated geometry and vibrations (gas phase, Å, at the energy minimum)

## c1ccc(Cc2cncs2)cc1, C10H9NS

Frequencies (harmonic, cm-1): 13, 30, 62, 194, 233, 290, 336, 409, 467, 491, 570, 610, 628, 644, 679, 710, 755, 779, 810, 825, 858, 875, 884, 920, 944, 987, 1006, 1019, 1050, 1100, 1135, 1161, 1174, 1199, 1218, 1229, 1266, 1307, 1341, 1355, 1369, 1455, 1479, 1491, 1533, 1565, 1635, 1654, 3042, 3086, 3171, 3172, 3188, 3197, 3209, 3217, 3231
Zero-point energy: 103.3 kcal/mol
Entropy at 298.15 K (vibrations below 60 cm^-1 counted as 60): 416.7 J/(mol K)
Rotational constants (GHz): 2.059, 0.467, 0.456

21
c1ccc(Cc2cncs2)cc1
S -0.19 -0.94 -2.38
C 0.76 0.14 1.21
H -1.38 -3.22 0.09
H 0.48 -2.95 -3.63
H 0.86 -0.92 1.38
H 0.45 3.93 0.55
N -0.42 -3.43 -1.80
H -2.24 0.27 -0.39
C 1.77 1.00 1.64
H 2.44 3.04 1.73
H -1.87 -0.84 0.92
C -0.36 0.63 0.55
C 0.54 2.87 0.74
H -1.33 2.39 -0.20
C 0.02 -2.62 -2.71
C 1.66 2.37 1.40
C -0.94 -1.34 -0.89
C -1.44 -0.31 0.07
C -0.46 2.00 0.32
C -0.96 -2.70 -0.76
H 2.63 0.61 2.15

## OCCc1nccc(-c2cccs2)n1, C10H10N2OS

Frequencies (harmonic, cm-1): 24, 42, 83, 97, 141, 170, 222, 256, 308, 331, 419, 430, 472, 497, 551, 568, 595, 638, 658, 699, 722, 766, 785, 840, 844, 854, 877, 888, 922, 957, 1004, 1010, 1049, 1077, 1084, 1102, 1107, 1121, 1202, 1220, 1242, 1265, 1282, 1330, 1378, 1386, 1399, 1432, 1440, 1459, 1467, 1487, 1511, 1576, 1605, 1620, 3016, 3048, 3097, 3104, 3176, 3214, 3222, 3230, 3254, 3773
Zero-point energy: 116.7 kcal/mol
Entropy at 298.15 K (vibrations below 60 cm^-1 counted as 60): 460.7 J/(mol K)
Rotational constants (GHz): 1.014, 0.461, 0.322

24
OCCc1nccc(-c2cccs2)n1
H 1.85 -2.94 1.07
C 1.36 0.92 -1.44
H 1.46 1.88 -1.92
H -0.11 3.42 -1.23
H -1.12 -2.94 0.37
N 2.15 -1.32 -1.16
H -2.15 4.62 -0.11
C 1.03 -2.84 0.35
H -0.46 -1.38 1.89
C -2.57 2.77 0.92
H -3.44 3.00 1.50
H 1.20 -3.59 -0.42
C -0.28 -3.09 1.07
C 2.24 -0.11 -1.72
S -1.89 1.20 0.98
C 0.35 0.65 -0.53
O -0.44 -2.28 2.22
C 1.15 -1.49 -0.29
C -0.65 1.63 -0.14
H -0.32 -4.12 1.41
H 3.06 0.03 -2.42
N 0.25 -0.56 0.05
C -1.88 3.59 0.07
C -0.78 2.94 -0.53

## C=C[C@@H](C)S/C=C/c1ccccc1, C12H14S

Frequencies (harmonic, cm-1): 21, 45, 48, 83, 116, 131, 198, 228, 234, 269, 307, 316, 334, 409, 437, 464, 506, 594, 627, 652, 702, 739, 754, 831, 834, 854, 878, 882, 927, 937, 974, 983, 986, 1003, 1017, 1017, 1050, 1054, 1100, 1108, 1172, 1194, 1200, 1224, 1250, 1267, 1314, 1315, 1328, 1337, 1361, 1411, 1460, 1480, 1500, 1503, 1531, 1620, 1649, 1652, 1685, 3040, 3065, 3120, 3129, 3141, 3153, 3153, 3160, 3174, 3180, 3189, 3197, 3208, 3236
Zero-point energy: 140.4 kcal/mol
Entropy at 298.15 K (vibrations below 60 cm^-1 counted as 60): 486.3 J/(mol K)
Rotational constants (GHz): 1.719, 0.285, 0.252

27
C=C[C@@H](C)S/C=C/c1ccccc1
C 0.42 -0.54 0.37
H -1.29 -1.11 4.93
H -2.19 -2.28 2.23
C 2.24 1.75 -3.56
H 3.29 1.14 -1.79
C -0.50 -1.45 4.26
H -3.81 -0.66 1.35
H -0.63 -0.41 0.10
H -0.82 -0.03 -2.03
H -2.68 0.73 1.81
C 1.03 1.74 -4.24
C 1.42 -0.13 -0.42
C -0.07 1.10 -3.67
H 3.11 2.24 -3.99
H -1.01 1.08 -4.20
C 2.35 1.13 -2.32
C -0.69 -0.82 2.88
H 0.95 2.22 -5.21
C 1.25 0.49 -1.74
C -1.99 -1.21 2.27
C -2.87 -0.34 1.78
H -0.61 0.26 2.94
H 2.44 -0.25 -0.07
C 0.04 0.48 -2.44
H -0.55 -2.53 4.20
H 0.46 -1.17 4.69
S 0.70 -1.42 1.86

## NN[C@@H]1[C@@H]2CCNC[C@@H]2[C@@H]1SCc1ccc(S)nn1, C12H19N5S2

Frequencies (harmonic, cm-1): 21, 34, 53, 67, 89, 100, 124, 136, 153, 171, 208, 231, 253, 268, 277, 286, 323, 332, 375, 389, 395, 399, 433, 462, 531, 542, 586, 644, 667, 674, 712, 736, 756, 784, 789, 812, 829, 837, 856, 860, 886, 904, 912, 915, 944, 968, 996, 1002, 1017, 1053, 1055, 1077, 1086, 1095, 1116, 1124, 1148, 1159, 1175, 1178, 1193, 1204, 1231, 1242, 1248, 1259, 1268, 1282, 1285, 1305, 1313, 1338, 1345, 1356, 1361, 1370, 1391, 1399, 1415, 1450, 1462, 1477, 1482, 1490, 1504, 1524, 1578, 1624, 1662, 2707, 3009, 3019, 3022, 3035, 3056, 3066, 3068, 3071, 3082, 3086, 3106, 3132, 3192, 3208, 3429, 3467, 3512, 3569
Zero-point energy: 197.1 kcal/mol
Entropy at 298.15 K (vibrations below 60 cm^-1 counted as 60): 578.3 J/(mol K)
Rotational constants (GHz): 0.560, 0.224, 0.184

38
NN[C@@H]1[C@@H]2CCNC[C@@H]2[C@@H]1SCc1ccc(S)nn1
H -2.69 0.96 3.73
H -1.02 -2.42 1.23
H 1.67 -2.88 0.51
C -0.13 -0.28 -0.96
S -4.75 -0.18 2.07
H 3.81 -0.80 -1.61
C 0.84 -1.03 -1.93
N -0.21 -0.82 0.38
H -2.12 -1.50 0.43
H -0.49 -0.07 1.00
C 0.78 0.97 -1.10
H -1.13 -0.12 -1.38
H -0.71 2.35 3.06
H 2.06 -0.75 0.72
H 0.54 -3.11 -1.49
C 1.88 0.12 -1.80
H 1.96 -2.74 -2.44
C -1.31 2.35 0.98
H 2.22 0.56 -2.74
C -0.10 3.08 0.47
H -0.32 3.53 -0.50
C -2.52 1.26 2.71
C -1.44 2.02 2.34
N -3.23 1.20 0.41
H -5.22 -0.19 0.81
H 0.39 -1.05 -2.92
C 1.37 -2.41 -1.58
C -3.39 0.85 1.68
C 2.24 -2.46 -0.31
H 0.33 1.67 -1.81
H 0.21 3.85 1.17
C 3.09 -0.29 -0.96
N -1.18 -1.88 0.39
N 2.78 -1.18 0.14
H 3.59 0.60 -0.57
N -2.19 1.97 0.06
H 3.08 -3.14 -0.49
S 1.32 1.95 0.32

## NN[C@@H]1[C@H]2CCNC[C@@H]2[C@@H]1SCc1ccc(S)nn1, C12H19N5S2

Frequencies (harmonic, cm-1): 25, 34, 50, 75, 103, 109, 118, 141, 169, 217, 230, 252, 258, 267, 286, 322, 330, 347, 379, 393, 400, 413, 442, 502, 504, 529, 562, 604, 646, 663, 674, 727, 743, 751, 780, 785, 817, 835, 851, 855, 901, 903, 914, 936, 958, 978, 994, 997, 1039, 1048, 1058, 1085, 1095, 1117, 1134, 1143, 1151, 1174, 1177, 1185, 1199, 1201, 1218, 1228, 1243, 1250, 1260, 1280, 1282, 1305, 1319, 1332, 1335, 1357, 1360, 1377, 1384, 1408, 1444, 1454, 1480, 1483, 1493, 1496, 1498, 1505, 1581, 1628, 1718, 2710, 2948, 3007, 3018, 3026, 3029, 3041, 3069, 3074, 3083, 3094, 3097, 3148, 3194, 3209, 3400, 3498, 3513, 3543
Zero-point energy: 197.3 kcal/mol
Entropy at 298.15 K (vibrations below 60 cm^-1 counted as 60): 572.5 J/(mol K)
Rotational constants (GHz): 0.618, 0.153, 0.146

38
NN[C@@H]1[C@H]2CCNC[C@@H]2[C@@H]1SCc1ccc(S)nn1
H -1.89 -2.15 -1.73
H 1.78 -1.63 3.84
H 2.28 0.38 2.81
C 1.05 2.69 -2.48
C -0.23 -1.48 4.14
C 1.23 0.09 2.88
H 1.86 -0.20 -6.01
H -0.45 -1.98 -0.10
C -0.88 -1.05 0.30
C -0.86 -2.10 2.87
C 1.89 2.40 -3.52
C 0.26 0.03 0.25
H 0.98 -0.05 -0.56
S -0.25 1.74 0.45
N 0.51 0.51 -4.08
C -0.07 1.86 -2.28
H -1.90 1.45 -1.27
C 1.56 1.28 -4.31
H 1.23 3.52 -1.81
H 1.30 -1.44 1.41
H -0.30 -2.99 2.56
H 0.66 0.98 3.14
C -0.75 -1.01 1.83
C 0.69 -0.56 1.63
N -0.31 0.81 -3.06
N 1.10 -0.89 3.98
H -0.17 -2.21 4.93
C -1.02 2.08 -1.15
H -1.83 -0.60 -2.24
H 2.76 2.99 -3.74
H -1.89 -2.40 3.08
H -2.90 -1.19 0.27
N -2.33 -1.24 -1.63
H -1.32 3.12 -1.10
H -0.90 -0.68 4.49
H -1.33 -0.14 2.16
N -2.17 -0.77 -0.29
S 2.61 0.85 -5.65

## NN[C@@H]1[C@H]2CCNC[C@@H]2[C@H]1SCc1ccc(S)nn1, C12H19N5S2

Frequencies (harmonic, cm-1): 19, 28, 47, 72, 94, 100, 121, 138, 161, 204, 230, 248, 262, 271, 298, 314, 327, 354, 374, 390, 397, 434, 460, 474, 485, 512, 521, 528, 643, 650, 676, 740, 746, 777, 786, 830, 835, 844, 850, 875, 897, 912, 926, 935, 955, 977, 982, 998, 1038, 1056, 1061, 1088, 1110, 1118, 1131, 1145, 1148, 1157, 1177, 1182, 1193, 1199, 1202, 1227, 1240, 1244, 1258, 1275, 1286, 1305, 1318, 1333, 1338, 1358, 1360, 1379, 1384, 1412, 1451, 1452, 1470, 1484, 1489, 1495, 1496, 1505, 1581, 1626, 1698, 2709, 2952, 2997, 3010, 3026, 3028, 3034, 3066, 3072, 3078, 3095, 3096, 3134, 3194, 3208, 3416, 3516, 3520, 3528
Zero-point energy: 197.1 kcal/mol
Entropy at 298.15 K (vibrations below 60 cm^-1 counted as 60): 576.0 J/(mol K)
Rotational constants (GHz): 0.478, 0.167, 0.161

38
NN[C@@H]1[C@H]2CCNC[C@@H]2[C@H]1SCc1ccc(S)nn1
H 0.23 -1.88 -2.35
H 2.66 -1.05 -1.37
C 0.62 1.68 0.56
H 3.15 2.63 -0.08
H 4.07 1.23 0.49
C -3.48 -1.18 -0.21
N -1.71 -2.34 -1.32
H -0.38 -0.26 0.26
H 1.42 1.09 -1.83
C 1.91 0.91 0.31
C -2.84 -3.38 0.39
H -4.07 -0.28 -0.11
H -2.03 -5.46 0.81
H 3.72 2.93 2.34
C -3.68 -2.27 0.59
H -4.45 -2.29 1.36
N 1.13 -1.46 -2.55
H 0.66 2.61 -0.03
H 0.42 1.16 2.63
C -2.47 -1.26 -1.18
C -2.16 -0.12 -2.09
N 1.66 -0.98 -1.32
N -1.89 -3.41 -0.54
H 1.00 -0.69 -3.20
S -1.49 1.32 -1.21
H 1.60 3.75 1.98
C 3.13 1.77 0.59
C 2.95 2.22 2.06
H -1.47 -0.45 -2.86
H -3.06 0.25 -2.57
S -3.04 -4.80 1.40
H 3.07 1.35 2.70
H -0.41 2.66 2.22
H 1.92 0.06 1.00
C -0.10 0.63 -0.31
C 0.47 2.06 2.01
C 1.30 0.38 -0.99
N 1.66 2.83 2.40